# Enthalpies of isomers of C8H6N4O2S (calculated, isolated molecules, 298.15 K, ±0.7 kcal/mol)

| isomer | ΔH relative to the lowest isomer listed (kcal/mol) |
| --- | --- |
| O=[N+]([O-])c1ncsc1Nc1ccncc1 | 1.1 |
| O=S(=O)(c1ccncc1)c1ccnnn1 | 0.0 |